## Tautomeric equilibria, computed (gas phase, 298.15 K, machine-learned potential, ±1.7 kJ/mol)

tautomer A,tautomer B,ΔH (A to B) (kJ/mol),ΔG (A to B) (kJ/mol)
OC=CC(O)CBr,O=CCC(O)CBr,-26.5,-28.2
OC=CC(O)CC1CC1,O=CCC(O)CC1CC1,-31.2,-33.5
[O-][N+](O)=CC(O)C=CO,O=CCC(O)C[N+](=O)[O-],-96.7,-98.7
O=CCC(O)C=[N+]([O-])O,O=CCC(O)C[N+](=O)[O-],-48.5,-48.1
O=[N+]([O-])CC(O)C=CO,O=CCC(O)C[N+](=O)[O-],-24.7,-27.1
[O-][N+](O)=CC(O)CC(F)(F)F,O=[N+]([O-])CC(O)CC(F)(F)F,-48.2,-48.7
[O-][N+](O)=CC(O)CCO,O=[N+]([O-])CC(O)CCO,-51.2,-51.6
[O-][N+](O)=CC(O)CCc1ccccc1,O=[N+]([O-])CC(O)CCc1ccccc1,-53.0,-53.9
[O-][N+](O)=CC(O)CF,O=[N+]([O-])CC(O)CF,-62.1,-61.1
O=P(O)(O)OCC(O)C=[N+]([O-])O,O=[N+]([O-])CC(O)COP(=O)(O)O,-41.3,-46.4
O=P(O)(O)CC(O)C=[N+]([O-])O,O=[N+]([O-])CC(O)CP(=O)(O)O,-48.4,-48.5
[O-][N+](O)=CC(O)CS,O=[N+]([O-])CC(O)CS,-51.6,-49.9
O=[N+]([O-])CC(O)C=[N+]([O-])O,O=[N+]([O-])CC(O)C[N+](=O)[O-],-44.5,-46.1
[O-][N+](O)=CC(O)C=[N+]([O-])O,O=[N+]([O-])CC(O)C[N+](=O)[O-],-97.1,-96.6
[N-]=[N+]=CCC(O)C=C(O)O,[N-]=[N+]=CCC(O)CC(=O)O,-96.8,-97.3